# Geometry and vibrations, calculated (gas phase, Å, at the energy minimum)

## CCC/N=C(\C[N+](=O)[O-])OC, C6H12N2O3

Harmonic vibrations (cm^-1): 20, 49, 71, 90, 105, 129, 193, 224, 240, 242, 298, 340, 412, 444, 484, 572, 608, 685, 762, 780, 877, 909, 915, 936, 965, 1060, 1076, 1113, 1141, 1184, 1187, 1219, 1229, 1273, 1302, 1325, 1338, 1368, 1400, 1411, 1419, 1474, 1482, 1490, 1502, 1507, 1509, 1514, 1532, 1618, 1741, 3006, 3036, 3049, 3060, 3067, 3090, 3114, 3120, 3123, 3141, 3176, 3192
Zero-point energy: 502.1 kJ/mol
Entropy at 298.15 K (vibrations below 60 cm^-1 counted as 60): 462.7 J/(mol K)
Rotational constants (GHz): 1.291, 0.864, 0.600

23
CCC/N=C(\C[N+](=O)[O-])OC C6H12N2O3
C -2.41 1.83 1.01
C -1.20 1.45 0.17
C -0.17 0.68 0.99
N 0.99 0.36 0.19
C 1.18 -0.82 -0.22
C 0.34 -2.04 0.06
N -1.01 -1.92 -0.58
O -1.98 -2.20 0.10
O -1.03 -1.57 -1.75
O 2.22 -1.16 -1.00
C 3.08 -0.08 -1.36
H -2.12 2.43 1.87
H -2.92 0.93 1.37
H -3.13 2.40 0.42
H -1.50 0.85 -0.69
H -0.71 2.35 -0.23
H -0.65 -0.21 1.43
H 0.16 1.30 1.82
H 0.80 -2.92 -0.38
H 0.16 -2.19 1.12
H 3.86 -0.52 -1.98
H 3.51 0.38 -0.47
H 2.53 0.68 -1.91

## OC[C@H](F)c1cccnn1, C6H7FN2O

Harmonic vibrations (cm^-1): 31, 146, 159, 197, 262, 346, 373, 394, 493, 529, 622, 640, 655, 770, 792, 830, 967, 1004, 1019, 1042, 1066, 1076, 1107, 1114, 1125, 1183, 1204, 1227, 1273, 1323, 1379, 1393, 1430, 1466, 1478, 1520, 1604, 1630, 3018, 3072, 3114, 3199, 3213, 3232, 3703
Zero-point energy: 343.4 kJ/mol
Entropy at 298.15 K (vibrations below 60 cm^-1 counted as 60): 381.2 J/(mol K)
Rotational constants (GHz): 2.363, 1.062, 0.755

17
OC[C@H](F)c1cccnn1 C6H7FN2O
O -0.37 0.38 2.84
C 0.83 0.04 2.19
C 0.57 -0.93 1.04
F 1.78 -1.48 0.64
C -0.06 -0.27 -0.16
C 0.38 -0.52 -1.46
C -0.27 0.14 -2.48
C -1.30 1.01 -2.12
N -1.68 1.22 -0.86
N -1.05 0.58 0.11
H -0.95 0.74 2.15
H 1.46 -0.47 2.91
H 1.36 0.92 1.81
H -0.06 -1.74 1.39
H 1.20 -1.20 -1.64
H 0.00 0.01 -3.51
H -1.85 1.57 -2.86